Calculated effects of one substituent (gas phase, 298.15 K, from a machine-learned potential, ±0.5 kcal/mol)

Bond dissociation enthalpy:

substituent      molecule                              product                                         bond dissociation enthalpy (kcal/mol)
vinyl            C=CCNS(=O)(=O)c1cccc(C#N)c1           [CH2]C=C + N#Cc1cccc(S([NH])(=O)=O)c1           75.5
ethynyl          C#CCNS(=O)(=O)c1cccc(C#N)c1           C#C[CH2] + N#Cc1cccc(S([NH])(=O)=O)c1           75.6
cyano            N#CCNS(=O)(=O)c1cccc(C#N)c1           [CH2]C#N + N#Cc1cccc(S([NH])(=O)=O)c1           78.8
mercapto         N#Cc1cccc(S(=O)(=O)NCS)c1             N#Cc1cccc(S([NH])(=O)=O)c1 + [CH2]S             82.7
methylthio       CSCNS(=O)(=O)c1cccc(C#N)c1            [CH2]SC + N#Cc1cccc(S([NH])(=O)=O)c1            82.8
formyl           N#Cc1cccc(S(=O)(=O)NCC=O)c1           N#Cc1cccc(S([NH])(=O)=O)c1 + [CH2]C=O           83.0
amino            N#Cc1cccc(S(=O)(=O)NCN)c1             N#Cc1cccc(S([NH])(=O)=O)c1 + [CH2]N             85.5
dimethylamino    CN(C)CNS(=O)(=O)c1cccc(C#N)c1         [CH2]N(C)C + N#Cc1cccc(S([NH])(=O)=O)c1         85.5
acetyl           CC(=O)CNS(=O)(=O)c1cccc(C#N)c1        [CH2]C(C)=O + N#Cc1cccc(S([NH])(=O)=O)c1        86.0
carboxy          N#Cc1cccc(S(=O)(=O)NCC(=O)O)c1        N#Cc1cccc(S([NH])(=O)=O)c1 + [CH2]C(=O)O        86.0
methoxycarbonyl  COC(=O)CNS(=O)(=O)c1cccc(C#N)c1       [CH2]C(=O)OC + N#Cc1cccc(S([NH])(=O)=O)c1       87.3
carbamoyl        N#Cc1cccc(S(=O)(=O)NCC(N)=O)c1        N#Cc1cccc(S([NH])(=O)=O)c1 + [CH2]C(N)=O        88.4
acetamido        CC(=O)NCNS(=O)(=O)c1cccc(C#N)c1       [CH2]NC(C)=O + N#Cc1cccc(S([NH])(=O)=O)c1       88.5
cyclopropyl      N#Cc1cccc(S(=O)(=O)NCC2CC2)c1         N#Cc1cccc(S([NH])(=O)=O)c1 + [CH2]C1CC1         88.5
H                CNS(=O)(=O)c1cccc(C#N)c1              [CH3] + N#Cc1cccc(S([NH])(=O)=O)c1              88.5
chloro           N#Cc1cccc(S(=O)(=O)NCCl)c1            N#Cc1cccc(S([NH])(=O)=O)c1 + [CH2]Cl            89.1
trifluoromethyl  N#Cc1cccc(S(=O)(=O)NCC(F)(F)F)c1      N#Cc1cccc(S([NH])(=O)=O)c1 + [CH2]C(F)(F)F      89.8
methyl           CCNS(=O)(=O)c1cccc(C#N)c1             [CH2]C + N#Cc1cccc(S([NH])(=O)=O)c1             90.2
bromo            N#Cc1cccc(S(=O)(=O)NCBr)c1            N#Cc1cccc(S([NH])(=O)=O)c1 + [CH2]Br            90.2
nitro            N#Cc1cccc(S(=O)(=O)NC[N+](=O)[O-])c1  N#Cc1cccc(S([NH])(=O)=O)c1 + [CH2][N+](=O)[O-]  90.6
ethyl            CCCNS(=O)(=O)c1cccc(C#N)c1            [CH2]CC + N#Cc1cccc(S([NH])(=O)=O)c1            90.7
methoxy          COCNS(=O)(=O)c1cccc(C#N)c1            [CH2]OC + N#Cc1cccc(S([NH])(=O)=O)c1            90.9
isopropyl        CC(C)CNS(=O)(=O)c1cccc(C#N)c1         [CH2]C(C)C + N#Cc1cccc(S([NH])(=O)=O)c1         91.2
methylsulfonyl   CS(=O)(=O)CNS(=O)(=O)c1cccc(C#N)c1    [CH2]S(C)(=O)=O + N#Cc1cccc(S([NH])(=O)=O)c1    91.4
tert-butyl       CC(C)(C)CNS(=O)(=O)c1cccc(C#N)c1      [CH2]C(C)(C)C + N#Cc1cccc(S([NH])(=O)=O)c1      91.9
hydroxymethyl    N#Cc1cccc(S(=O)(=O)NCCO)c1            N#Cc1cccc(S([NH])(=O)=O)c1 + [CH2]CO            92.0
hydroxy          N#Cc1cccc(S(=O)(=O)NCO)c1             N#Cc1cccc(S([NH])(=O)=O)c1 + [CH2]O             92.4
aminomethyl      N#Cc1cccc(S(=O)(=O)NCCN)c1            N#Cc1cccc(S([NH])(=O)=O)c1 + [CH2]CN            93.5
acetoxy          CC(=O)OCNS(=O)(=O)c1cccc(C#N)c1       [CH2]OC(C)=O + N#Cc1cccc(S([NH])(=O)=O)c1       95.2
fluoro           N#Cc1cccc(S(=O)(=O)NCF)c1             N#Cc1cccc(S([NH])(=O)=O)c1 + [CH2]F             95.7

Deprotonation enthalpy:

substituent      molecule                product                    deprotonation enthalpy (kcal/mol)
carboxy          O=C(O)CNC(=O)NCS        O=C(O)CNC(=O)[N-]CS        335.2
methylsulfonyl   CS(=O)(=O)CNC(=O)NCS    CS(=O)(=O)CNC(=O)[N-]CS    337.2
carbamoyl        NC(=O)CNC(=O)NCS        NC(=O)CNC(=O)[N-]CS        339.0
bromo            O=C(NCS)NCBr            O=C([N-]CS)NCBr            339.7
nitro            O=C(NCS)NC[N+](=O)[O-]  O=C([N-]CS)NC[N+](=O)[O-]  340.2
cyano            N#CCNC(=O)NCS           N#CCNC(=O)[N-]CS           341.4
chloro           O=C(NCS)NCCl            O=C([N-]CS)NCCl            342.9
trifluoromethyl  O=C(NCS)NCC(F)(F)F      O=C([N-]CS)NCC(F)(F)F      344.6
acetamido        CC(=O)NCNC(=O)NCS       CC(=O)NCNC(=O)[N-]CS       344.8
fluoro           O=C(NCF)NCS             O=C([N-]CS)NCF             345.3
methylthio       CSCNC(=O)NCS            CSCNC(=O)[N-]CS            345.6
hydroxymethyl    O=C(NCS)NCCO            O=C([N-]CS)NCCO            346.0
hydroxy          O=C(NCO)NCS             O=C([N-]CS)NCO             346.2
acetoxy          CC(=O)OCNC(=O)NCS       CC(=O)OCNC(=O)[N-]CS       346.6
benzyl           O=C(NCS)NCCc1ccccc1     O=C([N-]CS)NCCc1ccccc1     348.2
amino            NCNC(=O)NCS             NCNC(=O)[N-]CS             348.7
ethynyl          C#CCNC(=O)NCS           C#CCNC(=O)[N-]CS           348.8
formyl           O=CCNC(=O)NCS           O=CCNC(=O)[N-]CS           349.2
phenyl           O=C(NCS)NCc1ccccc1      O=C([N-]CS)NCc1ccccc1      349.3
aminomethyl      NCCNC(=O)NCS            NCCNC(=O)[N-]CS            349.6
acetyl           CC(=O)CNC(=O)NCS        CC(=O)CNC(=O)[N-]CS        350.3
methoxycarbonyl  COC(=O)CNC(=O)NCS       COC(=O)CNC(=O)[N-]CS       350.4
vinyl            C=CCNC(=O)NCS           C=CCNC(=O)[N-]CS           350.8
isopropyl        CC(C)CNC(=O)NCS         CC(C)CNC(=O)[N-]CS         351.1
cyclopropyl      O=C(NCS)NCC1CC1         O=C([N-]CS)NCC1CC1         351.5
tert-butyl       CC(C)(C)CNC(=O)NCS      CC(C)(C)CNC(=O)[N-]CS      351.5
ethyl            CCCNC(=O)NCS            CCCNC(=O)[N-]CS            352.3
dimethylamino    CN(C)CNC(=O)NCS         CN(C)CNC(=O)[N-]CS         352.5
methyl           CCNC(=O)NCS             CCNC(=O)[N-]CS             352.7
methoxy          COCNC(=O)NCS            COCNC(=O)[N-]CS            352.9
H                CNC(=O)NCS              CNC(=O)[N-]CS              353.1

Proton affinity:

substituent      molecule                     product                          proton affinity (kcal/mol)
trifluoromethyl  N#CCC(=O)C(=O)CC(F)(F)F      N#CCC(=O)C(=[OH+])CC(F)(F)F      170.8
difluoromethyl   N#CCC(=O)C(=O)CC(F)F         N#CCC(=O)C(=[OH+])CC(F)F         175.8
H                CC(=O)C(=O)CC#N              CC(=[OH+])C(=O)CC#N              179.2
chloromethyl     N#CCC(=O)C(=O)CCCl           N#CCC(=O)C(=[OH+])CCCl           181.3
vinyl            C=CCC(=O)C(=O)CC#N           C=CCC(=[OH+])C(=O)CC#N           183.6
benzyl           N#CCC(=O)C(=O)CCc1ccccc1     N#CCC(=O)C(=[OH+])CCc1ccccc1     188.7
4-methoxyphenyl  COc1ccc(CC(=O)C(=O)CC#N)cc1  COc1ccc(CC(=[OH+])C(=O)CC#N)cc1  194.0